Computed electron affinities of radicals (gas phase, 298.15 K, ±0.02 eV)

radical: anion | electron affinity (eV)
CCC(C)OP([O])(=O)O: CCC(C)OP(=O)([O-])O | 4.258
CCC(C)OS([O])(=O)=O: CCC(C)OS(=O)(=O)[O-] | 4.739